## Effects of one substituent, computed (gas phase)

### Length of the C:C bond

substituent,molecule,length of the C:C bond (Å)
fluoro,CC(=O)Nc1nc(F)cs1,1.354
trifluoromethyl,CC(=O)Nc1nc(C(F)(F)F)cs1,1.356
methylsulfonyl,CC(=O)Nc1nc(S(C)(=O)=O)cs1,1.357
carboxy,CC(=O)Nc1nc(C(=O)O)cs1,1.358
carbamoyl,CC(=O)Nc1nc(C(N)=O)cs1,1.359
benzyl,CC(=O)Nc1nc(Cc2ccccc2)cs1,1.360
methylthio,CSc1csc(NC(C)=O)n1,1.362
ethynyl,C#Cc1csc(NC(C)=O)n1,1.365

### Length of the C=O bond

substituent,molecule,length of the C=O bond (Å)
trifluoromethyl,NCNC(=O)CC(F)(F)F,1.218
acetoxy,CC(=O)OCC(=O)NCN,1.220
nitroamino,NCNC(=O)CN[N+](=O)[O-],1.220
phenyl,NCNC(=O)Cc1ccccc1,1.221
4-aminophenyl,NCNC(=O)Cc1ccc(N)cc1,1.222
isopropyl,CC(C)CC(=O)NCN,1.222
acetyl,CC(=O)CC(=O)NCN,1.222
aminomethyl,NCCC(=O)NCN,1.224

### Length of the N-S bond

substituent,molecule,length of the N-S bond (Å)
carboxy,O=C(O)c1cccc(S(=O)(=O)NC[N+](=O)[O-])c1,1.652
ethynyl,C#Cc1cccc(S(=O)(=O)NC[N+](=O)[O-])c1,1.653
methoxycarbonyl,COC(=O)c1cccc(S(=O)(=O)NC[N+](=O)[O-])c1,1.653
hydroxy,O=[N+]([O-])CNS(=O)(=O)c1cccc(O)c1,1.656
ethyl,CCc1cccc(S(=O)(=O)NC[N+](=O)[O-])c1,1.656
methyl,Cc1cccc(S(=O)(=O)NC[N+](=O)[O-])c1,1.657
tert-butyl,CC(C)(C)c1cccc(S(=O)(=O)NC[N+](=O)[O-])c1,1.658
dimethylamino,CN(C)c1cccc(S(=O)(=O)NC[N+](=O)[O-])c1,1.659